## Computed reaction enthalpies from bond strengths (gas phase, 298.15 K, bond dissociation enthalpies in kJ/mol, from a machine-learned potential, ±2 kJ/mol)

CC(CC#N)=NO + chlorine, ClCl -> hydrogen chloride, Cl + CC(=NO)C(Cl)C#N: ΔH -94.3 kJ/mol
  broken: H-C in CC(CC#N)=NO 344.4, Cl-Cl in chlorine, ClCl 242.0
  formed: H-Cl in hydrogen chloride, Cl 431.1, C-Cl in CC(=NO)C(Cl)C#N 249.6

O=C(O)CC(=O)S + chloromethane, CCl -> CCC(=O)S + O=C(O)Cl: ΔH -8.1 kJ/mol
  broken: C-C in O=C(O)CC(=O)S 352.2, C-Cl in chloromethane, CCl 349.7
  formed: C-C in CCC(=O)S 358.0, C-Cl in O=C(O)Cl 352.0

CC(C)CNc1cccc(CN)c1 + ammonia, N -> CC(C)CNc1cccc(N)c1 + methylamine, CN: ΔH 24.1 kJ/mol
  broken: C-C in CC(C)CNc1cccc(CN)c1 397.8, N-H in ammonia, N 448.6
  formed: C-N in CC(C)CNc1cccc(N)c1 434.5, C-H in methylamine, CN 387.8

CC(C)(C)c1nc(Cc2ccccc2)c[nH]1 + water, O -> CC(C)(C)c1nc(O)c[nH]1 + toluene, Cc1ccccc1: ΔH 41.4 kJ/mol
  broken: C-C in CC(C)(C)c1nc(Cc2ccccc2)c[nH]1 408.7, O-H in water, O 496.4
  formed: C-O in CC(C)(C)c1nc(O)c[nH]1 489.0, C-H in toluene, Cc1ccccc1 374.7

OCCNCCO + chlorine, ClCl -> hydrogen chloride, Cl + OCCNC(Cl)CO: ΔH -143.1 kJ/mol
  broken: H-C in OCCNCCO 387.7, Cl-Cl in chlorine, ClCl 242.0
  formed: H-Cl in hydrogen chloride, Cl 431.1, C-Cl in OCCNC(Cl)CO 341.7